Distorted molecules: calculated positions (Å) and forces (eV/Å, ±0.009); atoms in the order of the SMILES, hydrogens last

# CC(=O)C[C@H]1C[C@H]1CN

Energy above the relaxed shape: 10.326 eV

atom x y z Fx Fy Fz
C1 1.841 1.403 -1.923 -0.320 -6.056 0.565
C2 0.507 0.499 -1.812 13.265 -3.667 7.354
O3 -0.484 0.754 -2.180 -11.493 3.007 -5.123
C4 0.738 -0.720 -0.707 6.540 2.757 -1.022
C5 -0.418 -1.337 -0.438 -3.447 -0.155 11.811
C6 -0.718 -2.089 1.183 -2.876 2.713 -5.054
C7 -1.192 -0.655 1.020 -2.043 -3.175 -2.383
C8 -0.500 0.525 1.726 -21.234 -7.429 2.850
N9 -0.480 1.462 0.930 -3.074 15.572 -9.938
H10 1.554 1.822 -2.799 0.568 2.523 -2.327
H11 2.733 0.677 -1.845 -1.238 1.265 -0.967
H12 1.792 1.777 -0.972 -0.171 2.322 1.861
H13 1.354 -1.515 -1.162 0.854 0.718 -0.247
H14 1.391 -0.298 0.274 -1.812 -1.080 -2.796
H15 -1.123 -1.624 -1.017 -4.213 -1.742 -4.191
H16 0.116 -2.243 1.672 4.180 -0.658 2.425
H17 -1.373 -2.940 1.157 -0.409 0.117 -0.095
H18 -2.466 -0.614 0.893 3.843 0.395 0.474
H19 0.327 0.432 1.860 16.743 -3.552 5.405
H20 -1.406 0.760 2.428 2.397 -1.117 1.183
H21 -0.372 2.356 1.570 -0.105 -1.513 -2.307
H22 -1.570 1.735 0.311 4.045 -1.242 2.520

# OB(O)[C@@H]1C=C[C@H](C(F)(F)F)C=C1

Energy above the relaxed shape: 11.508 eV

atom x y z Fx Fy Fz
O1 0.624 -0.210 2.543 -5.406 -4.697 -4.679
B2 0.893 0.944 1.836 -0.880 -6.938 5.227
O3 1.446 1.662 2.675 7.231 5.165 7.547
C4 0.647 1.238 0.520 -3.746 5.715 -9.820
C5 -0.862 1.195 0.048 3.958 9.815 11.818
C6 -1.365 0.538 -0.794 -8.282 -9.892 -9.747
C7 -0.685 -0.542 -1.668 3.284 1.878 2.628
C8 -0.966 -1.832 -1.099 -4.804 -8.876 0.410
F9 -0.810 -2.322 0.203 0.941 2.949 -1.614
F10 -2.481 -2.206 -1.165 3.004 1.739 -0.543
F11 -0.444 -2.989 -1.802 -0.446 3.279 0.599
C12 0.914 -0.426 -1.372 -18.977 17.012 19.938
C13 1.302 0.662 -0.632 5.553 -4.919 0.347
H14 -0.191 -0.784 1.849 3.820 1.961 3.300
H15 1.964 1.166 3.544 -2.955 2.007 -3.916
H16 0.991 2.348 0.361 -0.905 -1.347 0.732
H17 -1.582 1.964 0.649 1.780 -1.986 -1.205
H18 -2.538 0.277 -0.876 2.487 1.631 0.104
H19 -0.903 -0.405 -2.732 -0.088 -0.694 0.363
H20 1.322 -0.790 -1.904 17.091 -14.481 -20.916
H21 2.512 0.618 -0.517 -2.660 0.680 -0.570

# COC(=O)/C=C/C=C/Oc1ccccc1

Energy above the relaxed shape: 1.049 eV

atom x y z Fx Fy Fz
C1 6.202 1.897 0.565 -0.014 -0.022 0.013
O2 5.215 0.878 0.748 0.035 0.013 0.000
C3 3.959 1.268 0.462 -0.033 -0.040 0.014
O4 3.683 2.382 0.083 -0.003 0.019 -0.012
C5 3.005 0.168 0.675 0.007 0.045 -0.010
C6 1.697 0.362 0.446 -0.015 0.001 -0.010
C7 0.680 -0.645 0.613 0.010 -0.001 0.014
C8 -0.607 -0.364 0.370 0.006 0.021 0.028
O9 -1.581 -1.280 0.598 -0.021 0.002 0.005
C10 -2.784 -1.099 -0.047 0.419 0.073 -0.073
C11 -2.876 -0.530 -1.310 3.332 1.249 -2.098
C12 -4.129 -0.404 -1.905 0.235 0.149 -0.262
C13 -5.269 -0.854 -1.253 0.020 -0.039 0.093
C14 -5.156 -1.440 0.005 -0.035 -0.010 0.007
C15 -3.916 -1.563 0.614 -0.064 0.028 -0.066
H16 5.980 2.756 1.193 0.007 -0.001 -0.001
H17 6.226 2.216 -0.474 0.001 0.005 -0.005
H18 7.145 1.445 0.849 -0.003 0.003 -0.001
H19 3.398 -0.779 1.016 0.007 -0.019 0.005
H20 1.388 1.346 0.107 0.010 -0.003 0.006
H21 0.957 -1.636 0.946 0.001 -0.010 -0.008
H22 -0.939 0.611 0.032 0.005 -0.012 0.021
H23 -1.720 -0.114 -1.990 -3.949 -1.450 2.333
H24 -4.205 0.039 -2.889 -0.012 -0.020 0.033
H25 -6.237 -0.756 -1.722 0.019 0.009 -0.018
H26 -6.038 -1.797 0.518 0.011 0.004 -0.005
H27 -3.807 -2.008 1.592 0.027 0.005 0.002

# CC(=O)/C(CS)=N/O

Energy above the relaxed shape: 4.410 eV

atom x y z Fx Fy Fz
C1 2.089 0.326 1.002 -4.729 11.845 8.813
C2 0.500 0.391 1.083 7.106 -0.869 2.227
O3 -0.106 0.487 2.083 -1.270 1.170 4.348
C4 -0.209 0.050 0.002 -1.322 1.192 -10.580
C5 -1.668 0.074 0.128 0.383 -3.630 -4.776
S6 -2.174 -1.748 -0.124 -0.212 0.112 0.833
N7 0.475 0.182 -1.219 -3.759 -1.559 2.104
O8 -0.582 -0.132 -2.579 5.166 1.428 1.351
H9 2.400 1.144 0.406 0.077 1.193 -0.840
H10 2.596 0.641 2.030 -1.268 -1.569 -2.009
H11 2.364 -0.363 0.527 4.154 -10.846 -6.048
H12 -2.219 0.530 -0.673 0.237 0.758 -0.084
H13 -1.926 0.298 1.059 -1.421 0.971 3.598
H14 -1.920 -1.938 -1.426 0.191 0.543 0.023
H15 0.328 0.057 -3.094 -3.334 -0.738 1.041